**Deprotonation enthalpies, calculated (isolated molecules, 298.15 K, from a machine-learned potential, ±0.5 kcal/mol)**

**CC(=O)NCC(=O)NC[N+](=O)[O-]**

ion formed,atom,deprotonation enthalpy (kcal/mol)
CC(=O)NCC(=O)[N-]C[N+](=O)[O-],N,337.7
CC(=O)[N-]CC(=O)NC[N+](=O)[O-],N,340.3
CC(=O)NCC(=O)N[CH-][N+](=O)[O-],C,342.3
CC(=O)N[CH-]C(=O)NC[N+](=O)[O-],C,354.1
[CH2-]C(=O)NCC(=O)NC[N+](=O)[O-],C,356.6

**O=C(O)Cc1cccc(OO)c1**

ion formed,atom,deprotonation enthalpy (kcal/mol)
O=C([O-])Cc1cccc(OO)c1,O,337.7
O=C(O)Cc1cccc(O[O-])c1,O,345.8
O=C(O)[CH-]c1cccc(OO)c1,C,345.9

**CC(=O)CC(=N)CC(F)F**

ion formed,atom,deprotonation enthalpy (kcal/mol)
CC(=O)[CH-]C(=N)CC(F)F,C,337.5
[CH2-]C(=O)CC(=N)CC(F)F,C,353.9

**CC(=O)NCC(=O)CCc1ccccc1**

ion formed,atom,deprotonation enthalpy (kcal/mol)
CC(=O)[N-]CC(=O)CCc1ccccc1,N,348.3
CC(=O)N[CH-]C(=O)CCc1ccccc1,C,348.7
CC(=O)NCC(=O)[CH-]Cc1ccccc1,C,349.7
[CH2-]C(=O)NCC(=O)CCc1ccccc1,C,368.0

**NCC(CCBr)Cc1ccccc1**

ion formed,atom,deprotonation enthalpy (kcal/mol)
[NH-]CC(CCBr)Cc1ccccc1,N,383.8